**Effects of one substituent (computed, isolated molecules, 298.15 K, ±2 kJ/mol)**

**Bond dissociation enthalpy**

substituent: molecule; product; bond dissociation enthalpy (kJ/mol)
- propynyl: CC#CC(C#N)Cc1ccncc1; CC#C[CH]C#N + [CH2]c1ccncc1; 253
- amino: N#CC(N)Cc1ccncc1; N#C[CH]N + [CH2]c1ccncc1; 265
- carbamoyl: N#CC(Cc1ccncc1)C(N)=O; N#C[CH]C(N)=O + [CH2]c1ccncc1; 293
- cyclobutyl: N#CC(Cc1ccncc1)C1CCC1; N#C[CH]C1CCC1 + [CH2]c1ccncc1; 293
- H: N#CCCc1ccncc1; [CH2]C#N + [CH2]c1ccncc1; 299

**Deprotonation enthalpy**

substituent: molecule; product; deprotonation enthalpy (kJ/mol)
- nitro: C=CCC(C)C[N+](=O)[O-]; C=CCC(C)[CH-][N+](=O)[O-]; 1480
- formyl: C=CCC(C)CC=O; C=CCC(C)[CH-]C=O; 1510
- methylsulfonyl: C=CCC(C)CS(C)(=O)=O; C=CCC(C)[CH-]S(C)(=O)=O; 1536
- methoxycarbonyl: C=CCC(C)CC(=O)OC; C=CCC(C)[CH-]C(=O)OC; 1544
- cyano: C=CCC(C)CC#N; C=CCC(C)[CH-]C#N; 1560

**Hydrolysis of the C(=O)-O bond with O**

substituent: molecule; product; reaction enthalpy (kJ/mol)
- formyl: CN(C)CNC(=O)OCC=O; CN(C)CNC(=O)O + O=CCO; 3
- trifluoromethyl: CN(C)CNC(=O)OCC(F)(F)F; CN(C)CNC(=O)O + OCC(F)(F)F; 10
- carboxy: CN(C)CNC(=O)OCC(=O)O; CN(C)CNC(=O)O + O=C(O)CO; 10
- methyl: CCOC(=O)NCN(C)C; CCO + CN(C)CNC(=O)O; 19
- phenyl: CN(C)CNC(=O)OCc1ccccc1; CN(C)CNC(=O)O + OCc1ccccc1; 20